Proton affinities of CCC(=S)CC#N, computed (isolated molecules, 298.15 K, machine-learned potential, ±1.8 kJ/mol)

ion formed: atom; proton affinity (kJ/mol)
CCC(=[SH+])CC#N: S; 796
CCC(=S)CC#[NH+]: N; 794